# Computed conformers (gas phase, atoms numbered as in the SMILES, hydrogens last, from a machine-learned potential, ±0.4 kJ/mol)

## COC(=O)C[C@](N)(O)C(=O)OC

| conformer | shape | relative energy (kJ/mol) |
| --- | --- | --- |
| 1 | C1-O2-C3-O4 2°; O2-C3-C5-C6 147°; C3-C5-C6-N7 179°; C5-C6-N7-H18 176°; C5-C6-O8-H20 -43°; hydrogen bond O8-H···O4 1.89 Å | 0.00 |
| 2 | C1-O2-C3-O4 0°; O2-C3-C5-C6 -151°; C3-C5-C6-N7 -174°; C5-C6-N7-H18 -175°; C5-C6-O8-H20 -137°; hydrogen bond O8-H···O10 2.04 Å | 4.16 |
| 3 | C1-O2-C3-O4 0°; O2-C3-C5-C6 141°; C3-C5-C6-N7 65°; C5-C6-N7-H18 -179°; C5-C6-O8-H20 -177°; hydrogen bond N7-H···O4 2.12 Å | 8.51 |
| 4 | C1-O2-C3-O4 1°; O2-C3-C5-C6 -162°; C3-C5-C6-N7 -71°; C5-C6-N7-H18 164°; C5-C6-O8-H20 93°; hydrogen bond N7-H···O4 2.27 Å | 8.90 |
| 5 | C1-O2-C3-O4 -2°; O2-C3-C5-C6 -130°; C3-C5-C6-N7 59°; C5-C6-N7-H18 -166°; C5-C6-O8-H20 45°; hydrogen bond O8-H···O4 1.94 Å | 10.59 |

## FC(F)(F)[C@H]1NCNC[C@@H]1Sc1ccccn1

| conformer | shape | relative energy (kJ/mol) |
| --- | --- | --- |
| 1 | F1-C2-C5-N6 61°; C9-C10-S11-C12 165°; C10-S11-C12-C13 -180°; C2 on C5 axial; S11 on C10 axial | 0.00 |
| 2 | F1-C2-C5-N6 177°; C9-C10-S11-C12 78°; C10-S11-C12-C13 -177°; C2 on C5 axial; S11 on C10 axial | 1.97 |
| 3 | F1-C2-C5-N6 170°; C9-C10-S11-C12 -73°; C10-S11-C12-C13 -173°; C2 on C5 equatorial; S11 on C10 equatorial | 7.04 |

## CC(C)(C)CC(=O)OC(=O)C[N+](=O)[O-]

| conformer | shape | relative energy (kJ/mol) |
| --- | --- | --- |
| 1 | C1-C2-C5-C6 178°; C2-C5-C6-O7 6°; C5-C6-O8-C9 158°; C6-O8-C9-O10 159°; O8-C9-C11-N12 -39° | 0.00 |
| 2 | C1-C2-C5-C6 177°; C2-C5-C6-O7 82°; C5-C6-O8-C9 -173°; C6-O8-C9-O10 -119°; O8-C9-C11-N12 38° | 3.34 |
| 3 | C1-C2-C5-C6 -177°; C2-C5-C6-O7 -83°; C5-C6-O8-C9 176°; C6-O8-C9-O10 154°; O8-C9-C11-N12 -157° | 4.32 |
| 4 | C1-C2-C5-C6 61°; C2-C5-C6-O7 2°; C5-C6-O8-C9 -173°; C6-O8-C9-O10 -160°; O8-C9-C11-N12 160° | 5.08 |
| 5 | C1-C2-C5-C6 56°; C2-C5-C6-O7 20°; C5-C6-O8-C9 -45°; C6-O8-C9-O10 -7°; O8-C9-C11-N12 -178° | 6.36 |